Computed electron affinities of radicals (gas phase, 298.15 K, ±1.9 kJ/mol)

radical	anion	electron affinity (kJ/mol)
C#CC(C)CC[NH]	C#CC(C)CC[NH-]	94
[NH]C=COCCCO	[NH-]C=COCCCO	123
C=CCO[C](C#N)C=C	C=CCO[C-](C#N)C=C	151
NC=COCCC[O]	NC=COCCC[O-]	197
[C]#CC(C)CCN	[C-]#CC(C)CCN	299